## Conformers (computed, isolated molecules, atoms numbered as in the SMILES, hydrogens last, ±0.4 kJ/mol)

### C=CC/N=C/C=C\OC

conformer	shape	ΔE (kJ/mol)
1	C1-C2-C3-N4 -5°; C2-C3-N4-C5 119°; N4-C5-C6-C7 179°; C6-C7-O8-C9 -179°	0.00
2	C1-C2-C3-N4 127°; C2-C3-N4-C5 -121°; N4-C5-C6-C7 179°; C6-C7-O8-C9 175°	0.13
3	C1-C2-C3-N4 127°; C2-C3-N4-C5 -120°; N4-C5-C6-C7 180°; C6-C7-O8-C9 172°	0.17

### C=CC/N=C\C=C/OC

conformer	shape	ΔE (kJ/mol)
1	C1-C2-C3-N4 8°; C2-C3-N4-C5 -86°; N4-C5-C6-C7 -178°; C6-C7-O8-C9 -174°	0.00
2	C1-C2-C3-N4 0°; C2-C3-N4-C5 178°; N4-C5-C6-C7 180°; C6-C7-O8-C9 176°	0.78
3	C1-C2-C3-N4 -131°; C2-C3-N4-C5 165°; N4-C5-C6-C7 -179°; C6-C7-O8-C9 -174°	1.94
4	C1-C2-C3-N4 122°; C2-C3-N4-C5 84°; N4-C5-C6-C7 180°; C6-C7-O8-C9 -175°	2.97

### C=CC/N=C\C=C\OC

conformer	shape	ΔE (kJ/mol)
1	C1-C2-C3-N4 -7°; C2-C3-N4-C5 85°; N4-C5-C6-C7 177°; C6-C7-O8-C9 0°	0.00
2	C1-C2-C3-N4 0°; C2-C3-N4-C5 180°; N4-C5-C6-C7 -180°; C6-C7-O8-C9 0°	1.20
3	C1-C2-C3-N4 -129°; C2-C3-N4-C5 85°; N4-C5-C6-C7 178°; C6-C7-O8-C9 0°	1.22
4	C1-C2-C3-N4 0°; C2-C3-N4-C5 178°; N4-C5-C6-C7 -179°; C6-C7-O8-C9 -177°	10.16

### C=CC/N=C/C=C/c1ccc(OC)cc1

conformer	shape	ΔE (kJ/mol)
1	C1-C2-C3-N4 -4°; C2-C3-N4-C5 118°; N4-C5-C6-C7 -180°; C6-C7-C8-C9 2°; C10-C11-O12-C13 -179°	0.00
2	C1-C2-C3-N4 -4°; C2-C3-N4-C5 117°; N4-C5-C6-C7 178°; C6-C7-C8-C9 -1°; C10-C11-O12-C13 1°	0.68
3	C1-C2-C3-N4 126°; C2-C3-N4-C5 -121°; N4-C5-C6-C7 -180°; C6-C7-C8-C9 0°; C10-C11-O12-C13 -1°	0.77
4	C1-C2-C3-N4 121°; C2-C3-N4-C5 119°; N4-C5-C6-C7 -179°; C6-C7-C8-C9 1°; C10-C11-O12-C13 179°	2.56
5	C1-C2-C3-N4 122°; C2-C3-N4-C5 117°; N4-C5-C6-C7 -180°; C6-C7-C8-C9 0°; C10-C11-O12-C13 0°	3.13